Calculated positions (Å) and forces (eV/Å, ±0.009), distorted molecules. Atoms in the order of the SMILES, hydrogens last

## FC(F)(F)c1ccc(CCl)o1

Energy above the relaxed shape: 0.969 eV

{"atoms": ["F", "C", "F", "F", "C", "C", "C", "C", "C", "Cl", "O", "H", "H", "H", "H"],
 "positions": [[-2.802, 1.55, 1.009], [-2.35, 0.907, 0.019], [-2.542, 1.402, -1.125], [-3.111, -0.282, 0.055], [-0.971, 0.463, 0.21], [-0.053, 0.928, 1.224], [1.24, 0.34, 0.89], [1.028, -0.433, -0.235], [1.781, -1.326, -1.058], [1.554, -3.062, -0.72], [-0.285, -0.357, -0.644], [-0.288, 1.59, 2.006], [2.092, 0.342, 1.48], [2.853, -1.144, -0.809], [1.669, -1.114, -2.104]],
 "forces": [[-0.644, 2.69, 1.65], [0.185, -6.084, 0.375], [-0.894, 2.124, -2.402], [0.096, 0.483, -0.469], [4.859, 1.211, 2.968], [-0.71, -1.998, -3.362], [-2.897, -0.566, -1.206], [-2.057, 1.096, 1.194], [3.092, -0.234, 0.312], [-0.331, -0.024, -0.101], [-0.87, 0.893, 0.349], [-0.194, 0.566, 0.742], [1.424, 0.226, 0.719], [-0.696, -0.154, -0.33], [-0.364, -0.231, -0.441]]}

Bond to hydrogen, length, relaxed length, force on H away from its neighbour:
C6–H12 1.051 1.074 0.952
C7–H13 1.036 1.075 1.580
C9–H14 1.115 1.085 -0.768
C9–H15 1.073 1.085 0.422

## N#Cc1ccc(/C=C\Br)cc1

Energy above the relaxed shape: 1.402 eV

{"atoms": ["N", "C", "C", "C", "C", "C", "C", "C", "Br", "C", "C", "H", "H", "H", "H", "H", "H"],
 "positions": [[3.881, 2.634, 0.256], [2.892, 2.022, 0.126], [1.633, 1.184, -0.02], [1.7, -0.017, 0.6], [0.429, -0.86, 0.431], [-0.659, -0.456, -0.211], [-1.875, -1.118, -0.418], [-2.458, -1.983, 0.402], [-1.819, -2.583, 2.051], [-0.552, 0.907, -0.786], [0.609, 1.722, -0.655], [2.49, -0.431, 1.122], [0.575, -1.831, 0.858], [-2.431, -0.924, -1.344], [-3.377, -2.48, 0.165], [-1.41, 1.392, -1.411], [0.517, 2.69, -1.188]],
 "forces": [[-1.117, -0.653, -0.158], [-0.259, -0.19, -0.107], [6.398, 1.715, 2.294], [-5.841, -2.273, -1.673], [5.612, 0.294, 2.166], [0.363, 4.993, -2.135], [-1.761, -1.277, -0.555], [-0.335, -0.582, 0.072], [0.094, -0.001, 0.301], [-0.571, 0.65, -0.639], [-5.77, -0.025, -2.796], [1.458, -0.396, 0.758], [-0.502, -0.403, 0.078], [0.278, 0.091, 0.393], [-0.273, 0.06, -0.145], [1.436, -1.309, 1.361], [0.791, -0.695, 0.783]]}

Bond to hydrogen, length, relaxed length, force on H away from its neighbour:
C4–H12 1.033 1.080 1.656
C5–H13 1.071 1.078 0.328
C7–H14 1.097 1.085 -0.456
C8–H15 1.071 1.077 0.238
C10–H16 1.167 1.081 -2.329
C11–H17 1.109 1.081 -1.049

## CC(=O)O[C@@H](CN)CC=O

Energy above the relaxed shape: 3.407 eV

{"atoms": ["C", "C", "O", "O", "C", "C", "N", "C", "C", "O", "H", "H", "H", "H", "H", "H", "H", "H", "H", "H", "H"],
 "positions": [[-0.858, -0.787, -2.73], [-0.027, -0.11, -1.667], [0.783, 0.92, -1.918], [-0.602, -0.346, -0.428], [0.12, 0.228, 0.732], [-0.538, 1.346, 1.253], [-1.016, 2.437, 0.441], [0.516, -0.784, 1.641], [1.404, -1.883, 1.085], [2.112, -1.82, 0.085], [-1.799, -0.952, -2.637], [-0.366, -1.898, -2.544], [-0.507, -0.363, -3.658], [1.185, 0.772, 0.4], [-0.018, 1.746, 2.246], [-1.474, 0.873, 1.759], [-0.297, 2.839, -0.032], [-1.572, 2.062, -0.35], [1.054, -0.535, 2.492], [-0.297, -1.406, 1.941], [1.641, -2.694, 1.853]],
 "forces": [[9.285, -2.343, 0.284], [0.267, 6.733, -0.2], [-3.547, -5.906, 1.427], [2.216, 0.345, 0.082], [5.511, 1.84, -4.721], [-4.527, 1.93, 5.519], [-2.471, -1.754, 0.178], [-0.307, -4.252, -0.787], [2.838, 0.213, -0.228], [-1.521, -0.179, 0.905], [-6.041, -0.259, 1.118], [-1.151, 2.176, -1.216], [-0.26, -0.315, -0.352], [-2.328, -1.871, -0.298], [-0.555, -0.672, -2.333], [0.756, 1.002, -0.648], [2.892, 1.646, -1.394], [0.158, 0.114, 0.961], [0.731, 1.195, 1.708], [-1.25, -0.078, 0.801], [-0.698, 0.433, -0.804]]}

Bond to hydrogen, length, relaxed length, force on H away from its neighbour:
C1–H11 0.960 1.087 6.075
C1–H12 1.229 1.088 -2.611
C1–H13 1.079 1.083 0.094
C5–H14 1.241 1.089 -2.738
C6–H15 1.190 1.091 -2.415
C6–H16 1.164 1.092 -1.296
N7–H17 0.950 1.013 3.580
N7–H18 1.037 1.011 -0.859
C8–H19 1.037 1.095 2.068
C8–H20 1.067 1.093 1.223
C9–H21 1.142 1.104 -0.993

## Cl[C@@H]1CCC=C1Oc1ccccc1

Energy above the relaxed shape: 11.953 eV

{"atoms": ["Cl", "C", "C", "C", "C", "C", "O", "C", "C", "C", "C", "C", "C", "H", "H", "H", "H", "H", "H", "H", "H", "H", "H", "H"],
 "positions": [[2.424, 2.275, 0.555], [1.468, 1.897, -0.757], [0.262, 3.186, -1.035], [-0.811, 2.559, -0.151], [-0.555, 1.057, -0.224], [0.669, 0.848, -0.569], [1.189, -0.379, -0.627], [0.419, -1.226, -0.139], [-0.123, -2.328, -0.697], [-0.725, -3.317, -0.294], [-1.188, -3.235, 1.044], [-0.215, -2.87, 1.717], [0.457, -1.459, 1.444], [2.083, 1.789, -1.633], [0.136, 3.411, -2.025], [0.722, 4.143, -0.34], [-0.766, 3.197, 1.098], [-1.687, 3.052, -0.483], [-1.367, 0.56, 0.169], [-0.184, -2.124, -2.023], [-1.454, -4.04, -1.09], [-1.501, -4.438, 1.518], [-0.313, -2.877, 2.914], [0.951, -0.612, 1.999]],
 "forces": [[1.848, 0.566, 2.415], [0.85, 6.993, -4.513], [4.869, -0.084, 6.888], [0.989, 2.385, 2.039], [-3.269, 4.62, 1.058], [-2.511, -4.407, 0.62], [3.577, 2.945, -3.325], [-1.26, -5.817, 10.7], [4.105, 7.76, -12.104], [-10.195, -8.172, -0.194], [-4.074, -10.712, -3.548], [6.49, 10.501, 11.932], [-0.857, -1.589, -5.508], [0.43, 0.102, -0.338], [-0.654, 0.263, -2.376], [-1.067, -2.358, -2.662], [0.197, -2.425, -3.351], [-1.757, -0.691, -0.242], [-0.957, -2.177, 0.364], [0.7, -0.892, 3.593], [2.641, 2.082, 2.282], [-0.19, 3.644, -1.436], [0.567, -0.785, -2.427], [-0.474, -1.753, 0.133]]}

Bond to hydrogen, length, relaxed length, force on H away from its neighbour:
C2–H14 1.076 1.086 0.511
C3–H15 1.023 1.090 2.438
C3–H16 1.269 1.087 -3.623
C4–H17 1.403 1.093 -4.079
C4–H18 1.059 1.089 1.208
C5–H19 1.030 1.080 1.944
C9–H20 1.343 1.080 -3.715
C10–H21 1.299 1.082 -4.039
C11–H22 1.330 1.080 -3.762
C12–H23 1.201 1.082 -2.461
C13–H24 1.127 1.081 -1.460